Distorted molecules: computed positions (Å) and forces (eV/Å, ±0.009); atoms in the order of the SMILES, hydrogens last

N#CC[C@@H]1C=C[C@H](Cl)C=C1

Energy above the relaxed shape: 2.623 eV

atom x y z Fx Fy Fz
N1 -1.510 -3.659 -0.457 -0.067 -3.043 -1.454
C2 -1.443 -2.640 0.025 -0.282 4.889 2.454
C3 -1.396 -1.235 0.685 0.879 -1.096 -4.421
C4 0.054 -0.736 0.557 1.686 1.756 -1.547
C5 0.218 0.570 1.274 0.463 0.817 -0.947
C6 0.617 1.740 0.669 -2.553 -1.378 7.356
C7 0.922 1.807 -0.633 1.290 0.577 -7.254
Cl8 -0.186 3.044 -1.548 0.069 -0.408 0.392
C9 0.896 0.497 -1.499 2.602 13.191 -0.935
C10 0.583 -0.480 -0.941 -5.369 -16.864 6.454
H11 -2.064 -0.554 0.086 0.463 -0.760 0.859
H12 -1.655 -1.312 1.680 -0.779 -0.132 2.001
H13 0.732 -1.473 1.012 -0.212 0.071 -0.147
H14 0.045 0.499 2.323 -0.170 0.481 0.690
H15 0.601 2.644 1.337 0.351 -0.851 -0.995
H16 1.851 2.321 -0.833 0.404 0.017 0.095
H17 1.152 0.650 -2.451 1.020 0.258 -3.478
H18 0.538 -1.550 -1.489 0.204 2.474 0.875

CC#CCO[P@](C)(=O)OC

Energy above the relaxed shape: 3.503 eV

atom x y z Fx Fy Fz
C1 0.256 -2.857 -2.725 1.947 -6.440 -7.809
C2 0.777 -1.967 -1.936 4.235 6.588 8.396
C3 1.377 -1.322 -1.032 -2.672 -0.412 -2.344
C4 1.668 -0.272 -0.009 -2.412 -0.740 -0.822
O5 0.604 0.014 0.973 0.350 0.141 -1.028
P6 -0.454 1.150 0.618 -4.192 -3.724 0.851
C7 -1.979 0.223 -0.012 10.100 -6.338 2.813
O8 -0.132 2.221 -0.244 1.959 2.739 -1.953
O9 -0.971 1.573 2.074 -0.083 -1.392 -2.594
C10 -0.162 2.498 2.673 0.953 -0.641 4.863
H11 0.532 -3.969 -2.533 -0.425 1.816 0.069
H12 0.941 -2.643 -3.816 -1.983 -0.839 2.429
H13 -0.725 -2.854 -3.075 -1.733 0.542 -0.106
H14 2.383 -0.645 0.587 2.735 -1.266 2.127
H15 2.012 0.649 -0.376 0.218 1.129 -1.030
H16 -2.659 0.801 -0.199 -7.611 6.026 -1.662
H17 -2.050 -0.510 0.791 -1.069 0.130 0.048
H18 -1.669 -0.390 -0.867 -0.016 0.466 -0.055
H19 0.668 2.016 3.266 -0.090 0.165 -1.308
H20 0.181 3.358 2.174 0.061 0.765 -1.175
H21 -0.765 2.726 3.535 -0.274 1.283 0.290